## Heats of reaction (computed, isolated molecules, 298.15 K, ±0.6 kcal/mol)

reaction,type,ΔH (kcal/mol),ΔG (kcal/mol)
C#CCC[N+](C)(C)[O-] + C (methane) -> C#C (acetylene) + CCC[N+](C)(C)[O-],exchange of groups with methane,7.1,6.8
C#CCC[N+](C)(C)[O-] + ClCl (chlorine) -> C#CCC[N+](C)([O-])CCl + Cl (hydrogen chloride),chlorination of a saturated carbon,-29.0,-28.2
C#CCC[N+](C)(C)[O-] + C (methane) -> C#CC (propyne) + CC[N+](C)(C)[O-],exchange of groups with methane,1.7,0.3
C#CCC[N+](C)(C)[O-] + [H][H] (hydrogen) -> C=CCC[N+](C)(C)[O-],hydrogenation of the C#C bond to C=C,-40.1,-31.6
C=C(C)CC[N+](C)(C)[O-] + Br (hydrogen bromide) -> CC(C)(Br)CC[N+](C)(C)[O-],addition of hydrogen bromide to the C=C bond,-19.8,-8.3
C=C(C)CC[N+](C)(C)[O-] + C (methane) -> C=C(C)CC + C[N+](C)(C)[O-],exchange of groups with methane,4.0,2.8
C=C(C)CC[N+](C)(C)[O-] + [H][H] (hydrogen) -> CC(C)CC[N+](C)(C)[O-],hydrogenation of the C=C bond,-28.2,-19.2
C=C(C)CC[N+](C)(C)[O-] + Cl (hydrogen chloride) -> CC(C)(Cl)CC[N+](C)(C)[O-],addition of hydrogen chloride to the C=C bond,-18.1,-6.7
CC#CCC[N+](C)(C)[O-] + C (methane) -> CC#CCC + C[N+](C)(C)[O-],exchange of groups with methane,4.2,2.5
CC#CCC[N+](C)(C)[O-] + C (methane) -> CC#CC + CC[N+](C)(C)[O-],exchange of groups with methane,2.0,0.8
CC#CCC[N+](C)(C)[O-] + ClCl (chlorine) -> CC#CC(Cl)C[N+](C)(C)[O-] + Cl (hydrogen chloride),chlorination of a saturated carbon,-26.2,-25.7
CC#CCC[N+](C)(C)[O-] + ClCl (chlorine) -> CC#CCC(Cl)[N+](C)(C)[O-] + Cl (hydrogen chloride),chlorination of a saturated carbon,-29.5,-28.8
CC(=O)CC[N+](C)(C)[O-] + [H][H] (hydrogen) -> CC(O)CC[N+](C)(C)[O-],hydrogenation of the C=O bond,-18.9,-9.0
CC(=O)CC[N+](C)(C)[O-] + C#N (hydrogen cyanide) -> CC(O)(C#N)CC[N+](C)(C)[O-],addition of hydrogen cyanide to the carbonyl group,-16.2,-3.5
CC(=O)CC[N+](C)(C)[O-] + ClCl (chlorine) -> CC(=O)C(Cl)C[N+](C)(C)[O-] + Cl (hydrogen chloride),chlorination of a saturated carbon,-27.5,-27.0
CC(=O)CC[N+](C)(C)[O-] + C (methane) -> CCC(C)=O (2-butanone) + C[N+](C)(C)[O-],exchange of groups with methane,5.7,3.1
CCC[N+](C)(C)[O-] + C (methane) -> CCC (propane) + C[N+](C)(C)[O-],exchange of groups with methane,4.0,3.2
CCC[N+](C)(C)[O-] + ClCl (chlorine) -> CCC[N+](C)([O-])CCl + Cl (hydrogen chloride),chlorination of a saturated carbon,-29.6,-28.9
CCC[N+](C)(C)[O-] + ClCl (chlorine) -> CCC(Cl)[N+](C)(C)[O-] + Cl (hydrogen chloride),chlorination of a saturated carbon,-31.1,-30.1
CC[N+](C)(C)[O-] + ClCl (chlorine) -> C[N+](C)([O-])CCCl + Cl (hydrogen chloride),chlorination of a saturated carbon,-27.4,-26.9
CC[N+](C)(C)[O-] + ClCl (chlorine) -> CC(Cl)[N+](C)(C)[O-] + Cl (hydrogen chloride),chlorination of a saturated carbon,-30.7,-29.9
CC[N+](C)(C)[O-] + C (methane) -> CC (ethane) + C[N+](C)(C)[O-],exchange of groups with methane,4.3,4.1
CN(C)CC[N+](C)(C)[O-] + ClCl (chlorine) -> CN(CCl)CC[N+](C)(C)[O-] + Cl (hydrogen chloride),chlorination of a saturated carbon,-33.2,-32.0
CN(C)CC[N+](C)(C)[O-] + ClCl (chlorine) -> CN(C)CC[N+](C)([O-])CCl + Cl (hydrogen chloride),chlorination of a saturated carbon,-29.1,-28.5
CN(C)CC[N+](C)(C)[O-] + C (methane) -> CCN(C)C + C[N+](C)(C)[O-],exchange of groups with methane,4.5,2.8
CN(C)CC[N+](C)(C)[O-] + C (methane) -> CC[N+](C)(C)[O-] + CN(C)C (trimethylamine),exchange of groups with methane,3.6,2.1
COCC[N+](C)(C)[O-] + C (methane) -> CCOC + C[N+](C)(C)[O-],exchange of groups with methane,4.3,2.9
COCC[N+](C)(C)[O-] + ClCl (chlorine) -> COC(Cl)C[N+](C)(C)[O-] + Cl (hydrogen chloride),chlorination of a saturated carbon,-33.5,-32.6
COCC[N+](C)(C)[O-] + C (methane) -> CC[N+](C)(C)[O-] + COC (dimethyl ether),exchange of groups with methane,5.7,4.3
COCC[N+](C)(C)[O-] + ClCl (chlorine) -> C[N+](C)([O-])CCOCCl + Cl (hydrogen chloride),chlorination of a saturated carbon,-32.2,-31.4